Molecules in contact, computed (isolated molecules, best geometry found, against the relaxed molecules far apart, machine-learned potential, ±0.004 eV)

{"pair": "O (water) with CCCC (butane)", "interaction_energy_ev": -0.063, "closest_contact": "H···H 2.21 Å"}
{"pair": "CN=C=S with C=C (ethylene)", "interaction_energy_ev": -0.134, "closest_contact": "H···C 2.97 Å"}
{"pair": "CS (methanethiol) with c1ccccc1 (benzene)", "interaction_energy_ev": -0.146, "closest_contact": "H···C 2.76 Å"}
{"pair": "CO[SiH2]CCl with FC(F)F (fluoroform)", "interaction_energy_ev": -0.158, "closest_contact": "O···H 2.31 Å"}
{"pair": "CCO (ethanol) with ClC(Cl)Cl (chloroform)", "interaction_energy_ev": -0.219, "closest_contact": "O···H 2.17 Å"}
{"pair": "CC(C)=O (acetone) with COC=O (methyl formate)", "interaction_energy_ev": -0.230, "closest_contact": "O···H 2.36 Å"}